Calculated geometry and vibrations (gas phase, Å, at the energy minimum):

**CSc1cccc(C(=O)OCC(C)=O)c1, C11H12O3S**

Vibrational wavenumbers, cm⁻¹: 24, 30, 38, 53, 91, 117, 149, 166, 184, 201, 252, 274, 289, 323, 362, 421, 427, 456, 478, 500, 520, 568, 671, 691, 742, 760, 760, 784, 824, 832, 912, 914, 937, 975, 990, 999, 1006, 1013, 1046, 1100, 1110, 1124, 1155, 1190, 1258, 1295, 1303, 1318, 1344, 1361, 1380, 1395, 1455, 1463, 1472, 1477, 1486, 1492, 1509, 1624, 1638, 1774, 1783, 3049, 3050, 3090, 3123, 3141, 3152, 3153, 3169, 3180, 3200, 3224, 3227
Zero-point energy: 550.6 kJ/mol
Entropy at 298.15 K (vibrations below 60 cm^-1 counted as 60): 522.9 J/(mol K)
Rotational constants (GHz): 1.184, 0.242, 0.215

27
CSc1cccc(C(=O)OCC(C)=O)c1
C 2.2292 -3.2927 -1.7858
S 3.1558 -2.9090 -0.2968
C 2.3475 -1.4650 0.2914
C 2.8545 -0.8939 1.4666
C 2.2780 0.2469 2.0009
C 1.1859 0.8452 1.3785
C 0.6814 0.2782 0.2132
C -0.4865 0.8516 -0.5009
O -0.9872 0.3742 -1.4897
O -0.9500 1.9734 0.0838
C -2.0622 2.5770 -0.5783
C -3.3951 1.8864 -0.3250
C -3.4580 0.7822 0.6902
O -4.3613 2.2840 -0.9324
C 1.2555 -0.8718 -0.3316
H 2.6948 -4.1841 -2.1980
H 1.1880 -3.5076 -1.5586
H 2.2991 -2.4862 -2.5117
H 3.7030 -1.3525 1.9574
H 2.6823 0.6736 2.9075
H 0.7331 1.7344 1.7882
H -1.8969 2.6183 -1.6517
H -2.1238 3.5859 -0.1773
H -4.4961 0.5186 0.8634
H -2.9792 1.0902 1.6191
H -2.9170 -0.0865 0.3151
H 0.8255 -1.2709 -1.2374

**CCO[C@@H]1CCC[C@@]1(CCO)O[C@@H]1CCN[C@H]1N, C13H26N2O3**

Vibrational wavenumbers, cm⁻¹: 10, 37, 49, 58, 70, 102, 116, 127, 130, 154, 188, 204, 225, 245, 268, 277, 291, 299, 330, 374, 407, 421, 438, 468, 514, 550, 565, 580, 613, 640, 655, 713, 759, 788, 802, 827, 838, 864, 868, 904, 916, 938, 949, 966, 976, 980, 1024, 1032, 1038, 1055, 1061, 1073, 1083, 1090, 1105, 1105, 1117, 1126, 1139, 1146, 1155, 1172, 1203, 1207, 1222, 1236, 1248, 1250, 1262, 1264, 1289, 1302, 1313, 1318, 1329, 1337, 1341, 1343, 1355, 1367, 1383, 1391, 1405, 1413, 1418, 1420, 1428, 1467, 1477, 1484, 1491, 1496, 1498, 1502, 1503, 1519, 1521, 1524, 1527, 1662, 2979, 3001, 3006, 3021, 3024, 3044, 3054, 3055, 3060, 3066, 3069, 3085, 3094, 3098, 3101, 3109, 3112, 3120, 3120, 3123, 3130, 3132, 3477, 3529, 3560, 3649
Zero-point energy: 1044.0 kJ/mol
Entropy at 298.15 K (vibrations below 60 cm^-1 counted as 60): 587.4 J/(mol K)
Rotational constants (GHz): 0.480, 0.355, 0.257

44
CCO[C@@H]1CCC[C@@]1(CCO)O[C@@H]1CCN[C@H]1N
C 1.5957 -1.7769 2.8836
C 0.0847 -1.6400 2.8673
O -0.4036 -1.0218 1.6869
C -0.2205 0.3790 1.6522
C -1.0801 1.1497 2.6676
C -1.4657 2.4724 1.9646
C -0.7456 2.4370 0.6120
C -0.6157 0.9528 0.2823
C -1.9240 0.3560 -0.2302
C -2.4035 0.9894 -1.5389
O -3.0373 0.0456 -2.3815
O 0.4202 0.8421 -0.6909
C 0.7940 -0.4663 -1.1045
C 2.2687 -0.7507 -0.7855
C 2.9675 -0.5864 -2.1287
N 1.9720 -1.1600 -3.0342
C 0.6979 -0.5576 -2.6420
N -0.4664 -1.3042 -3.0889
H 1.9084 -2.3217 3.7742
H 1.9334 -2.3253 2.0058
H 2.0915 -0.8076 2.8952
H -0.2622 -1.0929 3.7488
H -0.3787 -2.6250 2.8879
H 0.8390 0.6236 1.7929
H -1.9612 0.5523 2.9028
H -0.5453 1.3252 3.5996
H -2.5441 2.5230 1.8219
H -1.1805 3.3460 2.5464
H -1.2593 2.9928 -0.1698
H 0.2638 2.8427 0.6983
H -1.7889 -0.7112 -0.3981
H -2.6904 0.4341 0.5430
H -1.5527 1.4464 -2.0523
H -3.1341 1.7748 -1.3490
H -2.3283 -0.5535 -2.6605
H 0.1479 -1.2074 -0.6412
H 2.6359 -0.0786 -0.0136
H 2.3819 -1.7789 -0.4439
H 3.1567 0.4761 -2.3281
H 3.9102 -1.1253 -2.1982
H 2.1848 -0.9756 -4.0059
H 0.5902 0.4675 -3.0141
H -0.3392 -2.2775 -2.8325
H -0.5173 -1.2839 -4.1006

**C#Cc1cnc(/C=N\[C@@]2(C=C)CCCN2)cn1, C13H14N4**

Vibrational wavenumbers, cm⁻¹: 22, 46, 64, 73, 106, 111, 140, 155, 193, 220, 240, 284, 316, 369, 382, 414, 444, 487, 521, 543, 582, 589, 637, 644, 651, 660, 673, 689, 706, 765, 815, 833, 867, 885, 900, 917, 944, 947, 950, 952, 961, 998, 1024, 1036, 1050, 1091, 1128, 1158, 1183, 1206, 1224, 1232, 1260, 1272, 1274, 1316, 1322, 1324, 1331, 1347, 1373, 1403, 1436, 1468, 1482, 1500, 1508, 1538, 1558, 1609, 1681, 1685, 2173, 3031, 3062, 3065, 3075, 3082, 3121, 3132, 3141, 3154, 3175, 3192, 3244, 3460, 3559
Zero-point energy: 654.3 kJ/mol
Entropy at 298.15 K (vibrations below 60 cm^-1 counted as 60): 522.2 J/(mol K)
Rotational constants (GHz): 1.179, 0.273, 0.261

31
C#Cc1cnc(/C=N\[C@@]2(C=C)CCCN2)cn1
C 3.4247 0.1263 4.8298
C 2.5919 -0.2239 4.0312
C 1.5884 -0.5946 3.0808
C 0.6869 0.3610 2.6014
N -0.2370 0.0686 1.6934
C -0.2707 -1.1951 1.2600
C -1.2697 -1.5792 0.2224
N -1.4353 -1.0991 -0.9432
C -0.5545 -0.0173 -1.4721
C 0.8984 -0.3787 -1.2969
C 1.8520 0.4650 -0.9101
C -0.9199 0.1278 -2.9535
C -2.2407 0.8871 -2.8890
C -2.0406 1.8411 -1.7041
N -0.9019 1.2880 -0.9533
C 0.5936 -2.1585 1.7836
N 1.5339 -1.8713 2.6766
H 4.1648 0.4187 5.5328
H 0.7269 1.3793 2.9634
H -1.9350 -2.3930 0.5113
H 1.1491 -1.4023 -1.5564
H 1.6078 1.4872 -0.6575
H 2.8829 0.1465 -0.8466
H -0.9954 -0.8418 -3.4405
H -0.1469 0.7201 -3.4430
H -3.0471 0.1884 -2.6742
H -2.4741 1.4112 -3.8134
H -2.9403 1.9075 -1.0904
H -1.7951 2.8486 -2.0437
H -1.0301 1.2703 0.0481
H 0.5329 -3.1879 1.4529

**CC(=O)OC/C=N/CC=O, C6H9NO3**

Vibrational wavenumbers, cm⁻¹: 41, 46, 62, 70, 99, 134, 187, 227, 312, 338, 395, 432, 518, 598, 638, 729, 772, 823, 886, 939, 1018, 1064, 1071, 1076, 1089, 1114, 1146, 1237, 1272, 1310, 1323, 1383, 1403, 1410, 1421, 1466, 1473, 1481, 1488, 1742, 1786, 1812, 2961, 3010, 3018, 3061, 3066, 3067, 3115, 3143, 3183
Zero-point energy: 391.5 kJ/mol
Entropy at 298.15 K (vibrations below 60 cm^-1 counted as 60): 445.9 J/(mol K)
Rotational constants (GHz): 2.226, 0.694, 0.597

19
CC(=O)OC/C=N/CC=O
C -2.7194 0.9921 0.7892
C -1.5083 0.2171 1.2027
O -1.4145 -0.9801 1.2503
O -0.4976 1.0545 1.5319
C 0.7421 0.4173 1.7832
C 1.4199 -0.0337 0.5248
N 0.8933 0.1203 -0.6136
C 1.6273 -0.3809 -1.7553
C 0.7708 -1.3486 -2.5423
O 1.2348 -2.1751 -3.2862
H -3.5506 0.3132 0.6385
H -2.4956 1.5196 -0.1362
H -2.9647 1.7345 1.5448
H 1.3611 1.1551 2.2912
H 0.6069 -0.4423 2.4412
H 2.3966 -0.5115 0.6638
H 1.8409 0.4581 -2.4234
H 2.5742 -0.8695 -1.5048
H -0.3171 -1.2401 -2.3996

**CC(=O)OC/C=N\CC=O, C6H9NO3**

Vibrational wavenumbers, cm⁻¹: 45, 56, 79, 87, 111, 158, 197, 258, 323, 349, 416, 516, 557, 612, 666, 693, 797, 836, 875, 903, 990, 1014, 1063, 1071, 1074, 1096, 1137, 1245, 1272, 1306, 1357, 1375, 1407, 1412, 1428, 1468, 1481, 1488, 1493, 1723, 1781, 1795, 2942, 2999, 3068, 3086, 3107, 3109, 3144, 3176, 3184
Zero-point energy: 393.7 kJ/mol
Entropy at 298.15 K (vibrations below 60 cm^-1 counted as 60): 434.4 J/(mol K)
Rotational constants (GHz): 2.953, 0.728, 0.696

19
CC(=O)OC/C=N\CC=O
C -2.7619 -1.5816 1.0915
C -1.4225 -1.0299 0.7113
O -0.5333 -0.7574 1.4776
O -1.3273 -0.8613 -0.6225
C -0.0837 -0.2859 -1.0633
C -0.1290 1.2041 -0.8581
N 0.6790 1.9491 -0.2231
C 1.8437 1.3505 0.3892
C 2.8683 0.8411 -0.5951
O 2.6385 0.5843 -1.7504
H -3.0092 -2.4349 0.4656
H -3.5186 -0.8168 0.9258
H -2.7505 -1.8636 2.1379
H -0.0244 -0.5101 -2.1245
H 0.7411 -0.7622 -0.5456
H -0.9950 1.6914 -1.3030
H 2.3329 2.0903 1.0231
H 1.5757 0.5039 1.0356
H 3.8762 0.6890 -0.1719

**CS(=O)(=O)c1nc(Br)cc([N+](=O)[O-])n1, C5H4BrN3O4S**

Vibrational wavenumbers, cm⁻¹: 22, 29, 84, 101, 135, 139, 184, 211, 236, 264, 276, 314, 349, 378, 415, 508, 525, 548, 571, 617, 756, 763, 767, 789, 834, 902, 913, 977, 983, 1001, 1115, 1187, 1213, 1264, 1343, 1359, 1371, 1397, 1419, 1454, 1457, 1570, 1606, 1640, 3070, 3174, 3195, 3260
Zero-point energy: 279.2 kJ/mol
Entropy at 298.15 K (vibrations below 60 cm^-1 counted as 60): 487.9 J/(mol K)
Rotational constants (GHz): 0.498, 0.353, 0.215

18
CS(=O)(=O)c1nc(Br)cc([N+](=O)[O-])n1
C 0.6625 -1.2662 2.4285
S 0.2245 0.4283 2.2458
O 1.3633 1.2392 2.5370
O -1.0280 0.6595 2.8916
C -0.0740 0.5808 0.4750
N -0.4276 1.8023 0.0838
C -0.6483 1.9420 -1.2088
Br -1.1495 3.6366 -1.8231
C -0.5250 0.8921 -2.1236
C -0.1534 -0.3057 -1.5578
N 0.0079 -1.5005 -2.4321
O -0.2009 -1.3211 -3.6227
O 0.3288 -2.5432 -1.9032
N 0.0788 -0.4993 -0.2726
H 0.8529 -1.3779 3.4942
H -0.1660 -1.8926 2.1156
H 1.5570 -1.4761 1.8519
H -0.7029 1.0019 -3.1796